**Computed bonds broken and formed (gas phase, 298.15 K, bond dissociation enthalpies in kcal/mol, machine-learned potential, ±0.5 kcal/mol)**

O=C1CCC(CO)CC1 + chloromethane, CCl → methane, C + O=C1CCC(CO)C(Cl)C1
Broken: H-C in O=C1CCC(CO)CC1 98.9, C-Cl in chloromethane, CCl 83.6
Formed: H-C in methane, C 104.7, C-Cl in O=C1CCC(CO)C(Cl)C1 84.9
ΔH = 182.5 - 189.6 = -7.1 kcal/mol

O=C1CCC(Cl)CC1 + hydrogen bromide, Br → O=C1CCC(Cl)CC1Br + hydrogen, [H][H]
Broken: C-H in O=C1CCC(Cl)CC1 92.3, Br-H in hydrogen bromide, Br 87.2
Formed: C-Br in O=C1CCC(Cl)CC1Br 61.2, H-H in hydrogen, [H][H] 104.1
ΔH = 179.5 - 165.3 = 14.2 kcal/mol

O=C1CCC(O)CC1 + chloromethane, CCl → CC1CC(O)CCC1=O + hydrogen chloride, Cl
Broken: C-H in O=C1CCC(O)CC1 92.1, C-Cl in chloromethane, CCl 83.6
Formed: C-C in CC1CC(O)CCC1=O 82.2, H-Cl in hydrogen chloride, Cl 103.0
ΔH = 175.7 - 185.2 = -9.5 kcal/mol